Calculated positions (Å), displacements from the relaxed shape (Å), forces (kcal/mol/Å, ±0.2) and work on the way back, half of force times distance (kcal/mol), distorted molecules. Atoms in the order of the SMILES, hydrogens last

**C=CCCN(C)/C=C\c1ccccc1**

C1: at (1.431, -1.097, -2.792); moved by (0.079, -0.109, -0.161); force (-47.2, 243.9, -8.7); work (14.5)
C2: at (1.440, 0.339, -2.640); moved by (-0.217, 0.033, -0.096); force (326.1, -347.2, 89.5); work (45.4)
C3: at (0.747, 1.353, -2.801); moved by (0.055, -0.067, -0.012); force (-230.0, 228.8, -59.1); work (13.6)
C4: at (0.609, 2.304, -1.594); moved by (0.067, -0.035, -0.023); force (3.0, 71.0, -7.4); work (1.1)
N5: at (0.134, 1.686, -0.364); moved by (0.057, 0.034, 0.026); force (-61.9, -8.4, -69.2); work (2.8)
C6: at (-1.258, 1.123, -0.327); moved by (0.028, -0.064, 0.069); force (-10.5, 84.7, -81.0); work (5.7)
C7: at (1.025, 1.528, 0.577); moved by (0.111, 0.039, -0.106); force (-165.2, -190.6, 133.9); work (20.0)
C8: at (0.840, 0.756, 1.767); moved by (0.019, 0.116, 0.035); force (82.7, 15.4, -29.9); work (-1.2)
C9: at (0.024, -0.484, 1.812); moved by (0.064, 0.053, -0.083); force (25.0, 80.7, 164.5); work (3.9)
C10: at (-0.329, -1.319, 0.916); moved by (-0.071, 0.119, 0.071); force (-28.0, -172.8, -158.9); work (14.9)
C11: at (-1.152, -2.680, 0.979); moved by (-0.122, -0.101, -0.052); force (180.7, 359.3, 269.2); work (36.2)
C12: at (-1.560, -2.924, 2.168); moved by (0.034, -0.072, -0.104); force (-72.9, 18.2, 197.7); work (12.2)
C13: at (-1.486, -1.952, 3.358); moved by (-0.120, 0.027, 0.027); force (148.6, 52.1, -111.3); work (9.7)
C14: at (-0.364, -0.804, 3.170); moved by (0.231, 0.035, 0.025); force (-141.1, -114.6, -33.9); work (18.7)
H15: at (2.110, -1.689, -2.476); moved by (0.023, 0.066, -0.043); force (102.6, -87.4, 40.9); work (2.6)
H16: at (0.490, -1.239, -3.002); moved by (0.135, 0.072, -0.101); force (-111.7, -61.6, -33.6); work (8.1)
H17: at (2.752, 0.578, -2.187); moved by (0.086, -0.015, 0.074); force (-82.9, -1.1, -28.0); work (4.6)
H18: at (-0.408, 1.114, -2.916); moved by (-0.126, 0.103, 0.147); force (43.7, 1.4, -17.7); work (4.0)
H19: at (1.170, 1.826, -3.742); moved by (0.140, -0.207, -0.112); force (-23.9, 11.6, 22.7); work (4.1)
H20: at (-0.142, 3.193, -1.858); moved by (0.012, 0.048, -0.036); force (36.5, -42.8, 6.7); work (0.9)
H21: at (1.653, 2.777, -1.430); moved by (0.147, -0.016, -0.091); force (-38.8, -16.6, 3.1); work (2.9)
H22: at (-1.423, 0.287, -1.004); moved by (-0.011, 0.085, -0.152); force (8.4, -15.4, 20.3); work (2.2)
H23: at (-1.692, 1.133, 0.640); moved by (-0.038, 0.004, 0.015); force (3.0, -15.4, 20.3); work (-0.1)
H24: at (-1.970, 1.921, -0.924); moved by (-0.076, 0.017, 0.028); force (41.7, -28.6, 30.5); work (1.4)
H25: at (1.714, 2.111, 0.524); moved by (-0.021, -0.086, -0.163); force (191.1, 152.6, -11.0); work (7.7)
H26: at (1.776, 0.864, 2.606); moved by (0.264, 0.027, 0.064); force (-67.8, -8.0, -56.2); work (10.9)
H27: at (0.273, -1.398, 0.002); moved by (0.063, -0.149, 0.115); force (-13.1, 23.2, -5.8); work (2.5)
H28: at (-1.407, -3.201, 0.379); moved by (-0.227, 0.062, 0.172); force (-102.8, -252.1, -330.4); work (24.6)
H29: at (-2.165, -3.750, 2.569); moved by (0.028, -0.010, 0.153); force (4.7, -6.5, -28.3); work (2.1)
H30: at (-1.614, -2.286, 4.335); moved by (0.178, -0.101, 0.031); force (-18.2, -10.6, 33.6); work (0.6)
H31: at (-0.345, -0.178, 3.983); moved by (0.079, -0.015, 0.010); force (18.3, 36.9, 37.5); work (-0.6)

Sum of the work: 275.7 kcal/mol. Energy above the relaxed shape: 273.2 kcal/mol

**C=CC(C=C)OC/C=C/CC**

C1: at (-1.239, 2.634, -0.937); moved by (-0.028, 0.148, -0.060); force (136.5, -125.4, -74.2); work (9.0)
C2: at (-0.472, 1.873, -1.849); moved by (-0.069, 0.009, -0.116); force (29.8, 16.3, 257.8); work (15.9)
C3: at (0.768, 1.055, -1.502); moved by (-0.026, -0.001, -0.187); force (67.8, 134.2, 142.0); work (14.2)
C4: at (2.219, 1.778, -1.950); moved by (0.166, 0.104, -0.100); force (-178.2, -175.0, -3.4); work (23.7)
C5: at (2.791, 1.078, -2.846); moved by (-0.107, 0.007, -0.163); force (152.7, 60.7, -27.7); work (5.7)
O6: at (0.896, -0.146, -1.880); moved by (0.194, 0.127, -0.083); force (-85.1, -146.1, -25.3); work (16.5)
C7: at (-0.333, -0.948, -1.019); moved by (-0.024, 0.092, 0.134); force (13.7, 19.2, -185.8); work (11.7)
C8: at (0.157, -1.310, 0.131); moved by (0.131, 0.033, -0.141); force (-203.7, 113.5, 226.3); work (27.4)
C9: at (-0.752, -1.085, 1.245); moved by (-0.016, -0.109, -0.058); force (36.4, 23.4, 0.8); work (1.6)
C10: at (-0.460, -1.434, 2.923); moved by (-0.012, -0.149, 0.185); force (28.1, 171.4, -126.5); work (24.6)
C11: at (-1.547, -2.178, 3.378); moved by (0.012, -0.066, -0.003); force (-60.3, 3.1, 134.4); work (0.7)
H12: at (-1.920, 3.103, -1.437); moved by (0.133, 0.031, -0.222); force (-102.3, 76.0, -37.7); work (1.4)
H13: at (-1.044, 2.416, 0.037); moved by (-0.006, -0.014, -0.154); force (-1.0, 6.4, 62.7); work (4.9)
H14: at (-0.589, 1.928, -2.755); moved by (-0.009, 0.013, 0.047); force (-39.6, 18.3, -220.5); work (4.9)
H15: at (0.902, 0.924, -0.218); moved by (0.060, -0.129, 0.000); force (-15.0, 35.8, -59.0); work (2.8)
H16: at (2.353, 2.650, -1.680); moved by (0.117, -0.039, -0.161); force (34.9, 192.4, 55.9); work (6.2)
H17: at (2.746, 0.059, -2.883); moved by (0.028, -0.001, 0.135); force (-13.7, -52.9, -21.4); work (1.6)
H18: at (3.826, 1.617, -3.044); moved by (0.044, 0.036, -0.009); force (-40.7, -37.0, -13.7); work (1.5)
H19: at (-1.343, -0.605, -1.118); moved by (-0.068, -0.075, 0.091); force (0.2, 29.9, 2.5); work (1.0)
H20: at (-0.305, -1.827, -1.562); moved by (0.065, 0.130, 0.175); force (-1.5, -37.8, -50.2); work (6.9)
H21: at (0.861, -1.839, 0.379); moved by (-0.090, 0.045, -0.069); force (181.6, -122.6, 35.0); work (12.1)
H22: at (-1.696, -0.449, 1.058); moved by (-0.044, -0.024, -0.042); force (33.9, -25.0, 4.9); work (0.5)
H23: at (-0.303, -0.296, 3.370); moved by (0.035, 0.052, 0.078); force (-9.0, -69.2, -21.0); work (2.8)
H24: at (0.481, -1.858, 2.741); moved by (-0.022, -0.045, -0.071); force (29.4, -26.0, 21.2); work (0.5)
H25: at (-1.197, -2.470, 4.471); moved by (0.154, -0.168, 0.039); force (-35.4, 7.5, -38.0); work (4.1)
H26: at (-1.505, -3.035, 2.853); moved by (0.164, 0.035, -0.021); force (-15.8, -74.0, -38.0); work (2.2)
H27: at (-2.631, -1.715, 3.382); moved by (-0.116, -0.124, 0.065); force (56.2, -16.8, -1.0); work (2.3)

Sum of the work: 206.7 kcal/mol. Energy above the relaxed shape: 213.4 kcal/mol

**C#CC/C(=N\C)C(=O)OC**

C1: at (-1.525, 0.461, 3.093); moved by (-0.053, 0.026, 0.087); force (285.1, -293.6, -328.3); work (25.7)
C2: at (-0.844, -0.255, 2.206); moved by (-0.004, -0.016, -0.027); force (-93.9, 101.1, 115.4); work (2.2)
C3: at (-0.016, -1.051, 1.224); moved by (0.053, -0.017, -0.054); force (-65.0, -27.3, 48.3); work (2.8)
C4: at (0.339, -0.276, 0.059); moved by (-0.003, -0.068, -0.015); force (66.8, 61.6, 26.5); work (2.4)
N5: at (1.260, 0.641, 0.020); moved by (-0.019, -0.006, -0.010); force (15.9, -6.7, 19.4); work (0.2)
C6: at (2.136, 0.901, 1.268); moved by (0.095, 0.017, 0.022); force (-148.7, -12.0, 5.3); work (7.1)
C7: at (-0.428, -0.507, -1.108); moved by (0.025, -0.035, 0.071); force (-95.3, -64.1, -121.3); work (4.4)
O8: at (-1.257, -1.512, -1.218); moved by (-0.021, -0.124, 0.050); force (78.7, 102.3, 8.2); work (7.0)
O9: at (-0.172, 0.391, -2.160); moved by (0.029, -0.003, -0.005); force (-27.7, -34.0, 30.7); work (0.4)
C10: at (-0.959, 0.179, -3.404); moved by (-0.024, 0.034, -0.045); force (19.0, -32.5, 65.7); work (2.3)
H11: at (-2.014, 0.963, 3.606); moved by (0.021, -0.060, -0.082); force (-180.8, 184.4, 192.0); work (15.3)
H12: at (-0.672, -1.914, 0.900); moved by (-0.004, -0.038, -0.038); force (23.1, 17.0, 11.1); work (0.6)
H13: at (0.817, -1.362, 1.813); moved by (-0.007, 0.062, 0.044); force (18.8, -13.2, 0.6); work (0.5)
H14: at (2.762, 1.680, 1.100); moved by (0.029, -0.022, 0.028); force (40.4, 49.5, -16.1); work (0.2)
H15: at (2.603, 0.035, 1.555); moved by (-0.017, 0.038, 0.041); force (31.7, -48.2, 12.8); work (0.9)
H16: at (1.375, 1.156, 2.130); moved by (-0.017, 0.023, 0.045); force (35.6, -5.7, -33.6); work (1.1)
H17: at (-0.676, -0.777, -3.748); moved by (0.004, 0.056, 0.011); force (2.5, -25.4, -13.1); work (0.8)
H18: at (-2.001, 0.174, -3.191); moved by (0.002, -0.010, -0.025); force (-16.8, 7.0, 2.7); work (0.1)
H19: at (-0.623, 0.895, -4.065); moved by (0.015, -0.035, -0.021); force (10.5, 39.7, -26.3); work (0.3)

Sum of the work: 74.2 kcal/mol. Energy above the relaxed shape: 71.7 kcal/mol

**C/N=C(/CN(C)C)[S@](C)=O**

C1: at (2.705, -0.041, 1.640); moved by (0.000, 0.000, 0.000); force (0.7, -1.0, -0.1); work (0.0)
N2: at (1.414, -0.650, 1.368); moved by (0.000, 0.000, 0.000); force (-1.1, -0.1, -1.4); work (0.0)
C3: at (0.929, -0.649, 0.199); moved by (0.000, 0.000, 0.000); force (0.5, 1.0, 1.3); work (0.0)
C4: at (-0.416, -1.243, -0.109); moved by (0.000, 0.000, 0.000); force (-1.6, -1.7, -1.1); work (0.0)
N5: at (-1.394, -0.174, -0.268); moved by (0.000, 0.000, 0.000); force (0.2, 10.4, 23.7); work (0.0)
C6: at (-2.552, -0.587, -0.977); moved by (-0.036, 0.030, 0.099); force (42.8, -34.8, -103.6); work (6.4)
C7: at (-1.845, 0.308, 1.026); moved by (0.000, 0.000, 0.000); force (7.6, 5.1, 8.8); work (0.0)
S8: at (1.783, 0.025, -1.291); moved by (0.000, 0.000, 0.000); force (-0.5, -0.8, -0.9); work (0.0)
C9: at (1.201, 1.714, -1.056); moved by (0.000, 0.000, 0.000); force (-0.1, 0.3, 0.3); work (0.0)
O10: at (1.074, -0.526, -2.471); moved by (0.000, 0.000, 0.000); force (0.8, 0.3, 0.8); work (0.0)
H11: at (3.326, 0.114, 0.755); moved by (0.000, 0.000, 0.000); force (-0.1, 0.1, 0.1); work (0.0)
H12: at (3.239, -0.674, 2.344); moved by (0.000, 0.000, 0.000); force (-0.2, 0.4, -0.2); work (0.0)
H13: at (2.538, 0.919, 2.128); moved by (0.000, 0.000, 0.000); force (-0.2, 0.2, 0.1); work (0.0)
H14: at (-0.347, -1.785, -1.051); moved by (0.000, 0.000, 0.000); force (-0.7, 0.3, -0.4); work (0.0)
H15: at (-0.678, -1.942, 0.697); moved by (0.000, 0.000, 0.000); force (0.0, 0.4, -0.3); work (0.0)
H16: at (-3.221, 0.205, -1.196); moved by (0.000, 0.000, 0.000); force (-15.5, 18.9, 6.7); work (0.0)
H17: at (-3.050, -1.463, -0.621); moved by (0.000, 0.000, 0.000); force (-12.5, -12.8, 18.2); work (0.0)
H18: at (-2.157, -0.913, -2.059); moved by (0.000, 0.000, 0.000); force (-20.9, 13.4, 47.1); work (0.0)
H19: at (-0.991, 0.615, 1.627); moved by (0.000, 0.000, 0.000); force (-0.2, 0.8, 1.8); work (0.0)
H20: at (-2.392, -0.466, 1.586); moved by (0.000, 0.000, 0.000); force (0.6, 0.1, -0.4); work (0.0)
H21: at (-2.502, 1.165, 0.887); moved by (0.000, 0.000, 0.000); force (0.5, -0.5, -0.1); work (0.0)
H22: at (1.593, 2.097, -0.114); moved by (0.000, 0.000, 0.000); force (-0.1, -0.1, -0.1); work (0.0)
H23: at (0.114, 1.691, -1.056); moved by (0.000, 0.000, 0.000); force (0.0, 0.1, -0.1); work (0.0)
H24: at (1.593, 2.292, -1.889); moved by (0.000, 0.000, 0.000); force (-0.1, 0.1, -0.1); work (0.0)

Sum of the work: 6.4 kcal/mol. Energy above the relaxed shape: 6.9 kcal/mol

**C#Cc1ccc([C@H]2CO2)[nH]1**

C1: at (-3.141, -2.431, -0.130); moved by (0.000, 0.000, 0.000); force (-0.2, -0.5, 0.0); work (0.0)
C2: at (-2.397, -1.483, -0.043); moved by (0.000, 0.000, 0.000); force (-0.1, -0.1, -0.1); work (0.0)
C3: at (-1.519, -0.378, 0.052); moved by (0.000, 0.000, 0.000); force (-2.7, -0.3, 0.4); work (0.0)
C4: at (-1.753, 0.933, 0.419); moved by (0.000, 0.000, 0.000); force (-54.3, 23.4, 17.8); work (0.0)
C5: at (-0.526, 1.631, 0.302); moved by (0.000, 0.000, 0.000); force (-1.8, 1.7, 0.9); work (0.0)
C6: at (0.420, 0.726, -0.125); moved by (0.000, 0.000, 0.000); force (0.3, 0.2, -0.1); work (0.0)
C7: at (1.862, 0.867, -0.382); moved by (0.000, 0.000, 0.000); force (-0.3, 0.3, 0.1); work (0.0)
C8: at (2.844, -0.015, 0.257); moved by (0.000, 0.000, 0.000); force (-0.3, -0.6, 0.1); work (0.0)
O9: at (2.454, -0.217, -1.106); moved by (0.000, 0.000, 0.000); force (0.0, 0.1, 0.0); work (0.0)
N10: at (-0.186, -0.485, -0.265); moved by (0.000, 0.000, 0.000); force (0.1, -0.1, 0.1); work (0.0)
H11: at (-3.801, -3.260, -0.205); moved by (0.000, 0.000, 0.000); force (0.3, 0.5, 0.1); work (0.0)
H12: at (-2.799, 1.366, 0.759); moved by (-0.095, 0.039, 0.031); force (58.6, -24.6, -19.1); work (3.6)
H13: at (-0.351, 2.671, 0.514); moved by (0.000, 0.000, 0.000); force (0.2, 0.0, 0.0); work (0.0)
H14: at (2.189, 1.852, -0.691); moved by (0.000, 0.000, 0.000); force (-0.1, -0.2, 0.0); work (0.0)
H15: at (3.861, 0.326, 0.391); moved by (0.000, 0.000, 0.000); force (0.4, 0.2, 0.1); work (0.0)
H16: at (2.490, -0.769, 0.949); moved by (0.000, 0.000, 0.000); force (0.0, 0.2, -0.1); work (0.0)
H17: at (0.260, -1.293, -0.664); moved by (0.000, 0.000, 0.000); force (0.0, -0.1, 0.0); work (0.0)

Sum of the work: 3.6 kcal/mol. Energy above the relaxed shape: 3.9 kcal/mol